Conformers (computed, gas phase, atoms numbered as in the SMILES, hydrogens last, ±0.1 kcal/mol)

CC[C@@H]1CC[C@@H]2CC[C@H](N(C)C)CN(/C=N/c3conn3)C[C@@H]21

| conformer | shape | ΔE (kcal/mol) |
| --- | --- | --- |
| 1 | C1-C2-C3-C4 178°; C8-C9-N10-C11 165°; C13-N14-C15-N16 -2°; C15-N16-C17-C18 172° | 0.00 |
| 2 | C1-C2-C3-C4 -68°; C8-C9-N10-C11 164°; C13-N14-C15-N16 -2°; C15-N16-C17-C18 178° | 0.57 |
| 3 | C1-C2-C3-C4 -62°; C8-C9-N10-C11 156°; C13-N14-C15-N16 -1°; C15-N16-C17-C18 180° | 0.93 |
| 4 | C1-C2-C3-C4 -64°; C8-C9-N10-C11 -58°; C13-N14-C15-N16 170°; C15-N16-C17-C18 176° | 1.15 |
| 5 | C1-C2-C3-C4 -67°; C8-C9-N10-C11 77°; C13-N14-C15-N16 6°; C15-N16-C17-C18 176° | 1.45 |

CC[C@@H]1CC[C@@H]2CC[C@H](N(C)C)CN(/C=N/c3conn3)C[C@H]21

| conformer | shape | ΔE (kcal/mol) |
| --- | --- | --- |
| 1 | C1-C2-C3-C4 -65°; C8-C9-N10-C11 -54°; C13-N14-C15-N16 173°; C15-N16-C17-C18 177° | 0.00 |
| 2 | C1-C2-C3-C4 -72°; C8-C9-N10-C11 66°; C13-N14-C15-N16 -178°; C15-N16-C17-C18 179° | 0.18 |
| 3 | C1-C2-C3-C4 -67°; C8-C9-N10-C11 -75°; C13-N14-C15-N16 175°; C15-N16-C17-C18 178° | 0.31 |
| 4 | C1-C2-C3-C4 58°; C8-C9-N10-C11 66°; C13-N14-C15-N16 -177°; C15-N16-C17-C18 -178° | 0.42 |

CC[C@@H]1CC[C@@H]2CC[C@H](N(C)C)CN(/C=N\c3conn3)C[C@H]21

| conformer | shape | ΔE (kcal/mol) |
| --- | --- | --- |
| 1 | C1-C2-C3-C4 -65°; C8-C9-N10-C11 -49°; C13-N14-C15-N16 -171°; C15-N16-C17-C18 -145° | 0.00 |
| 2 | C1-C2-C3-C4 -61°; C8-C9-N10-C11 -172°; C13-N14-C15-N16 174°; C15-N16-C17-C18 144° | 3.03 |
| 3 | C1-C2-C3-C4 -65°; C8-C9-N10-C11 -57°; C13-N14-C15-N16 -15°; C15-N16-C17-C18 135° | 3.13 |
| 4 | C1-C2-C3-C4 -64°; C8-C9-N10-C11 65°; C13-N14-C15-N16 -13°; C15-N16-C17-C18 133° | 4.58 |
| 5 | C1-C2-C3-C4 67°; C8-C9-N10-C11 65°; C13-N14-C15-N16 -15°; C15-N16-C17-C18 133° | 5.52 |

O=C(CBr)C(=O)CCCO

| conformer | shape | ΔE (kcal/mol) |
| --- | --- | --- |
| 1 | O1-C2-C3-Br4 -32°; O1-C2-C5-O6 -154°; C2-C5-C7-C8 85°; C5-C7-C8-C9 -58°; C7-C8-C9-O10 70° | 0.00 |
| 2 | O1-C2-C3-Br4 -2°; O1-C2-C5-O6 -154°; C2-C5-C7-C8 57°; C5-C7-C8-C9 56°; C7-C8-C9-O10 -66° | 0.89 |
| 3 | O1-C2-C3-Br4 106°; O1-C2-C5-O6 158°; C2-C5-C7-C8 175°; C5-C7-C8-C9 -73°; C7-C8-C9-O10 -61° | 1.58 |
| 4 | O1-C2-C3-Br4 -105°; O1-C2-C5-O6 -160°; C2-C5-C7-C8 -178°; C5-C7-C8-C9 -179°; C7-C8-C9-O10 -61° | 1.76 |

19
O=C(CBr)C(=O)CCCO conformer 1, 0.00 kcal/mol
O 0.147 -1.780 -1.044
C -0.070 -1.478 0.104
C -1.204 -2.031 0.936
Br -2.740 -2.422 -0.162
C 0.876 -0.539 0.859
O 0.939 -0.617 2.065
C 1.681 0.420 0.027
C 0.887 1.696 -0.293
C -0.408 1.438 -1.031
O -1.299 0.799 -0.117
H -1.505 -1.323 1.697
H -0.896 -2.962 1.407
H 2.574 0.675 0.594
H 1.966 -0.074 -0.901
H 1.514 2.350 -0.899
H 0.658 2.226 0.633
H -0.232 0.796 -1.898
H -0.839 2.380 -1.374
H -2.048 0.443 -0.603

19
O=C(CBr)C(=O)CCCO conformer 2, 0.89 kcal/mol
O 1.411 1.732 -0.010
C 1.456 0.588 0.367
C 2.606 -0.363 0.152
Br 4.034 0.420 -0.864
C 0.303 -0.003 1.188
O 0.530 -0.925 1.939
C -1.036 0.675 1.072
C -1.580 0.763 -0.356
C -1.674 -0.587 -1.029
O -0.340 -1.066 -1.198
H 2.244 -1.236 -0.382
H 3.000 -0.684 1.112
H -1.720 0.129 1.720
H -0.918 1.687 1.465
H -0.949 1.416 -0.958
H -2.574 1.208 -0.322
H -2.167 -0.493 -1.998
H -2.250 -1.282 -0.411
H -0.374 -1.980 -1.487

19
O=C(CBr)C(=O)CCCO conformer 3, 1.58 kcal/mol
O 0.472 -1.646 2.104
C 1.213 -0.957 1.447
C 2.665 -0.759 1.788
Br 3.678 -1.804 0.500
C 0.697 -0.202 0.211
O 1.317 0.765 -0.173
C -0.568 -0.717 -0.406
C -1.077 0.145 -1.550
C -1.668 1.457 -1.078
O -2.767 1.151 -0.225
H 2.882 -1.151 2.773
H 2.979 0.271 1.660
H -0.358 -1.738 -0.738
H -1.315 -0.817 0.382
H -1.847 -0.405 -2.091
H -0.266 0.358 -2.247
H -2.002 2.038 -1.941
H -0.915 2.040 -0.544
H -3.117 1.969 0.127

19
O=C(CBr)C(=O)CCCO conformer 4, 1.76 kcal/mol
O -2.370 0.502 -1.286
C -2.272 0.248 -0.110
C -3.434 0.322 0.843
Br -3.178 1.936 1.896
C -0.929 -0.201 0.488
O -0.935 -0.785 1.548
C 0.295 0.087 -0.325
C 1.566 -0.425 0.326
C 2.789 -0.113 -0.506
O 2.637 -0.764 -1.761
H -3.440 -0.503 1.546
H -4.365 0.427 0.302
H 0.332 1.169 -0.486
H 0.153 -0.342 -1.318
H 1.683 0.018 1.316
H 1.496 -1.504 0.468
H 3.685 -0.470 0.007
H 2.883 0.969 -0.645
H 3.405 -0.573 -2.301

Cc1ccc(C[C@@](N)(O)B(O)O)cc1

| conformer | shape | ΔE (kcal/mol) |
| --- | --- | --- |
| 1 | C4-C5-C6-C7 93°; C5-C6-C7-N8 70°; C6-C7-N8-H22 170°; C6-C7-O9-H24 88°; C6-C7-B10-O11 100° | 0.00 |
| 2 | C4-C5-C6-C7 -95°; C5-C6-C7-N8 180°; C6-C7-N8-H22 -169°; C6-C7-O9-H24 -77°; C6-C7-B10-O11 -125°; hydrogen bond O11-H···O9 2.14 Å | 0.30 |
| 3 | C4-C5-C6-C7 -90°; C5-C6-C7-N8 64°; C6-C7-N8-H22 173°; C6-C7-O9-H24 -49°; C6-C7-B10-O11 89°; hydrogen bond O12-H···O9 2.21 Å | 1.08 |
| 4 | C4-C5-C6-C7 91°; C5-C6-C7-N8 70°; C6-C7-N8-H22 29°; C6-C7-O9-H24 -150°; C6-C7-B10-O11 -87°; hydrogen bond O11-H···O9 2.25 Å | 1.08 |
| 5 | C4-C5-C6-C7 91°; C5-C6-C7-N8 68°; C6-C7-N8-H22 -94°; C6-C7-O9-H24 -151°; C6-C7-B10-O11 123° | 7.13 |

FC(F)(F)COc1cccc(Cl)c1

| conformer | shape | ΔE (kcal/mol) |
| --- | --- | --- |
| 1 | F1-C2-C5-O6 61°; C2-C5-O6-C7 180°; C5-O6-C7-C8 180° | 0.00 |
| 2 | F1-C2-C5-O6 180°; C2-C5-O6-C7 -178°; C5-O6-C7-C8 -1° | 0.17 |
| 3 | F1-C2-C5-O6 -62°; C2-C5-O6-C7 96°; C5-O6-C7-C8 170° | 1.05 |
| 4 | F1-C2-C5-O6 177°; C2-C5-O6-C7 96°; C5-O6-C7-C8 -10° | 1.11 |

19
FC(F)(F)COc1cccc(Cl)c1 conformer 1, 0.00 kcal/mol
F -2.583 -2.729 0.628
C -1.413 -2.998 0.054
F -1.637 -3.839 -0.962
F -0.653 -3.628 0.946
C -0.745 -1.752 -0.478
O -0.533 -0.901 0.616
C 0.073 0.294 0.362
C 0.265 1.118 1.470
C 0.874 2.349 1.305
C 1.297 2.779 0.047
C 1.094 1.942 -1.034
Cl 1.607 2.443 -2.610
C 0.487 0.695 -0.903
H 0.193 -2.050 -0.951
H -1.407 -1.305 -1.222
H -0.068 0.775 2.438
H 1.023 2.989 2.162
H 1.771 3.738 -0.089
H 0.354 0.080 -1.779

19
FC(F)(F)COc1cccc(Cl)c1 conformer 2, 0.17 kcal/mol
F -3.348 1.857 1.960
C -2.989 1.151 0.882
F -3.342 1.844 -0.197
F -3.684 0.016 0.885
C -1.500 0.902 0.934
O -1.163 0.159 -0.205
C 0.143 -0.210 -0.333
C 1.143 0.119 0.575
C 2.444 -0.321 0.336
C 2.755 -1.074 -0.784
C 1.733 -1.386 -1.676
Cl 2.097 -2.325 -3.082
C 0.432 -0.967 -1.468
H -0.998 1.871 0.954
H -1.284 0.358 1.856
H 0.934 0.704 1.457
H 3.223 -0.068 1.040
H 3.760 -1.417 -0.972
H -0.356 -1.212 -2.163

19
FC(F)(F)COc1cccc(Cl)c1 conformer 3, 1.05 kcal/mol
F 2.191 1.458 -0.524
C 2.855 0.512 0.141
F 3.250 1.036 1.299
F 3.948 0.205 -0.567
C 2.027 -0.740 0.350
O 0.879 -0.479 1.113
C -0.311 -0.231 0.481
C -1.422 -0.198 1.321
C -2.677 0.040 0.787
C -2.848 0.242 -0.580
C -1.728 0.205 -1.392
Cl -1.902 0.457 -3.096
C -0.451 -0.021 -0.886
H 1.801 -1.181 -0.619
H 2.640 -1.433 0.921
H -1.280 -0.364 2.378
H -3.537 0.065 1.441
H -3.822 0.425 -1.006
H 0.388 0.001 -1.562

19
FC(F)(F)COc1cccc(Cl)c1 conformer 4, 1.11 kcal/mol
F -1.139 0.181 -3.880
C -0.231 -0.047 -2.923
F 0.204 1.136 -2.484
F 0.802 -0.674 -3.479
C -0.862 -0.877 -1.823
O 0.067 -1.204 -0.827
C 0.149 -0.434 0.304
C -0.483 0.790 0.490
C -0.321 1.453 1.706
C 0.463 0.925 2.720
C 1.094 -0.295 2.497
Cl 2.083 -0.976 3.742
C 0.947 -0.982 1.307
H -1.186 -1.810 -2.277
H -1.732 -0.347 -1.438
H -1.070 1.250 -0.288
H -0.810 2.405 1.853
H 0.592 1.439 3.659
H 1.432 -1.932 1.142